Tautomeric equilibria, computed (isolated molecules, 298.15 K, ±0.016 eV)

| tautomer A | tautomer B | ΔH (A to B) (eV) | ΔG (A to B) (eV) |
| --- | --- | --- | --- |
| C=C(C)S | CC(C)=S | -0.124 | -0.119 |
| CSCOC(=O)CF | CSCOC(O)=CF | 1.153 | 1.163 |
| CSc1cccnc1O | CSc1ccc[nH]c1=O | -0.030 | -0.034 |
| Oc1cocc1Br | O=C1COC=C1Br | -0.145 | -0.149 |
| C=C(C)C1COC1=O | C=C(C)C1=C(O)OC1 | 1.139 | 1.116 |
| CCC(=O)CCl | CC=C(O)CCl | 0.363 | 0.376 |
| CCC(=O)CCl | CCC(O)=CCl | 0.287 | 0.315 |
| CC(=O)NCOC1CS1 | C=C(O)NCOC1CS1 | 1.108 | 1.141 |
| CC(=O)NCOC1CS1 | CC(O)=NCOC1CS1 | 0.594 | 0.615 |
| C=Cc1nc(S)cs1 | C=CC1=NC(=S)CS1 | 0.356 | 0.384 |